Effects of one substituent (computed, isolated molecules, 298.15 K, ±0.5 kcal/mol)

**Bond dissociation enthalpy**

{"substituent": "4-fluorophenyl", "molecule": "O=NC(CCl)c1ccc(F)cc1", "product": "O=N[C](CCl)c1ccc(F)cc1 + [H]", "bond_dissociation_enthalpy_kcal_per_mol": 65.5}
{"substituent": "methyl", "molecule": "CC(CCl)N=O", "product": "C[C](CCl)N=O + [H]", "bond_dissociation_enthalpy_kcal_per_mol": 67.9}
{"substituent": "2-thienyl", "molecule": "O=NC(CCl)c1cccs1", "product": "O=N[C](CCl)c1cccs1 + [H]", "bond_dissociation_enthalpy_kcal_per_mol": 65.1}
{"substituent": "phenoxy", "molecule": "O=NC(CCl)Oc1ccccc1", "product": "O=N[C](CCl)Oc1ccccc1 + [H]", "bond_dissociation_enthalpy_kcal_per_mol": 69.5}
{"substituent": "H", "molecule": "O=NCCCl", "product": "O=N[CH]CCl + [H]", "bond_dissociation_enthalpy_kcal_per_mol": 70.2}
{"substituent": "4-chlorophenyl", "molecule": "O=NC(CCl)c1ccc(Cl)cc1", "product": "O=N[C](CCl)c1ccc(Cl)cc1 + [H]", "bond_dissociation_enthalpy_kcal_per_mol": 66.4}
{"substituent": "2-furyl", "molecule": "O=NC(CCl)c1ccco1", "product": "O=N[C](CCl)c1ccco1 + [H]", "bond_dissociation_enthalpy_kcal_per_mol": 67.2}
{"substituent": "cyano", "molecule": "N#CC(CCl)N=O", "product": "N#C[C](CCl)N=O + [H]", "bond_dissociation_enthalpy_kcal_per_mol": 68.4}

{"substituent": "methoxy", "molecule": "COc1cocc1C(F)(F)F", "product": "COc1[c]occ1C(F)(F)F + [H]", "bond_dissociation_enthalpy_kcal_per_mol": 121.4}
{"substituent": "carboxy", "molecule": "O=C(O)c1cocc1C(F)(F)F", "product": "O=C(O)c1[c]occ1C(F)(F)F + [H]", "bond_dissociation_enthalpy_kcal_per_mol": 121.7}
{"substituent": "H", "molecule": "FC(F)(F)c1ccoc1", "product": "FC(F)(F)c1c[c]oc1 + [H]", "bond_dissociation_enthalpy_kcal_per_mol": 119.7}
{"substituent": "cyano", "molecule": "N#Cc1cocc1C(F)(F)F", "product": "N#Cc1[c]occ1C(F)(F)F + [H]", "bond_dissociation_enthalpy_kcal_per_mol": 122.1}
{"substituent": "acetyl", "molecule": "CC(=O)c1cocc1C(F)(F)F", "product": "CC(=O)c1[c]occ1C(F)(F)F + [H]", "bond_dissociation_enthalpy_kcal_per_mol": 120.1}
{"substituent": "tert-butyl", "molecule": "CC(C)(C)c1cocc1C(F)(F)F", "product": "CC(C)(C)c1[c]occ1C(F)(F)F + [H]", "bond_dissociation_enthalpy_kcal_per_mol": 119.9}
{"substituent": "ethynyl", "molecule": "C#Cc1cocc1C(F)(F)F", "product": "C#Cc1[c]occ1C(F)(F)F + [H]", "bond_dissociation_enthalpy_kcal_per_mol": 121.5}
{"substituent": "ethyl", "molecule": "CCc1cocc1C(F)(F)F", "product": "CCc1[c]occ1C(F)(F)F + [H]", "bond_dissociation_enthalpy_kcal_per_mol": 120.5}

**Proton affinity**

{"substituent": "chloro", "molecule": "COS(=O)(=O)OCCl", "product": "COS(=O)(=[OH+])OCCl", "proton_affinity_kcal_per_mol": 180.2}
{"substituent": "tert-butyl", "molecule": "COS(=O)(=O)OCC(C)(C)C", "product": "COS(=O)(=[OH+])OCC(C)(C)C", "proton_affinity_kcal_per_mol": 189.0}
{"substituent": "methoxy", "molecule": "COCOS(=O)(=O)OC", "product": "COCOS(=O)(=[OH+])OC", "proton_affinity_kcal_per_mol": 188.5}
{"substituent": "nitro", "molecule": "COS(=O)(=O)OC[N+](=O)[O-]", "product": "COS(=O)(=[OH+])OC[N+](=O)[O-]", "proton_affinity_kcal_per_mol": 179.5}
{"substituent": "hydroxy", "molecule": "COS(=O)(=O)OCO", "product": "COS(=O)(=[OH+])OCO", "proton_affinity_kcal_per_mol": 185.0}
{"substituent": "mercapto", "molecule": "COS(=O)(=O)OCS", "product": "COS(=O)(=[OH+])OCS", "proton_affinity_kcal_per_mol": 184.9}
{"substituent": "phenyl", "molecule": "COS(=O)(=O)OCc1ccccc1", "product": "COS(=O)(=[OH+])OCc1ccccc1", "proton_affinity_kcal_per_mol": 192.1}
{"substituent": "hydroxymethyl", "molecule": "COS(=O)(=O)OCCO", "product": "COS(=O)(=[OH+])OCCO", "proton_affinity_kcal_per_mol": 197.8}